Distorted molecules, calculated positions (Å) and forces (eV/Å, ±0.009). Atoms in the order of the SMILES, hydrogens last

CC#C[C@H](O)/C=C\C(=O)C(=O)OC

Energy above the relaxed shape: 0.477 eV

atom x y z Fx Fy Fz
C1 1.541 -2.014 -1.212 0.995 -0.522 0.156
C2 1.429 -0.616 -0.903 -0.531 3.125 0.830
C3 1.276 0.568 -0.586 0.117 -1.416 -0.759
C4 1.052 2.048 -0.321 0.522 -2.222 -0.219
O5 1.241 2.348 1.015 -0.726 0.058 1.743
C6 -0.283 2.495 -0.808 0.147 1.943 -0.659
C7 -1.409 1.804 -0.960 -0.398 0.247 -0.035
C8 -1.627 0.366 -0.663 -0.185 0.953 -1.026
O9 -2.269 -0.320 -1.419 -0.244 -0.436 -0.129
C10 -1.167 -0.182 0.634 1.168 1.638 4.737
O11 -0.893 0.533 1.663 -0.844 -1.920 -3.515
O12 -1.170 -1.488 0.685 0.167 -0.405 0.230
C13 -0.699 -2.040 1.939 0.171 -1.853 -1.328
H14 2.046 -2.158 -2.158 -0.031 0.004 -0.338
H15 2.183 -2.504 -0.473 -0.263 -0.039 0.011
H16 0.583 -2.495 -1.245 -0.490 -0.233 0.028
H17 1.854 2.563 -0.838 -0.095 0.211 -0.262
H18 0.518 1.919 1.543 0.796 0.417 -0.810
H19 -0.268 3.587 -1.080 -0.297 -1.224 0.247
H20 -2.277 2.309 -1.402 0.346 -0.328 0.245
H21 0.302 -1.727 2.139 0.609 0.322 -0.020
H22 -0.733 -3.151 1.812 0.041 1.058 -0.090
H23 -1.318 -1.781 2.742 -0.977 0.623 0.968

CC(=O)/C=C(/C)N

Energy above the relaxed shape: 2.828 eV

atom x y z Fx Fy Fz
C1 -2.468 1.107 0.378 -1.292 -1.516 3.324
C2 -1.370 0.091 0.545 2.942 0.523 0.734
O3 -1.404 -0.766 1.458 -0.153 1.444 -2.046
C4 -0.020 0.375 -0.340 -9.698 -0.235 4.810
C5 0.913 -0.434 -0.218 6.329 -5.944 3.584
C6 2.027 -0.218 -1.074 3.996 -1.520 -3.125
N7 1.168 -1.399 0.822 -12.691 6.467 -0.627
H8 -2.504 1.588 -0.523 0.354 1.449 -2.200
H9 -2.507 1.806 1.267 0.531 -0.572 -1.119
H10 -3.423 0.578 0.487 0.136 -0.053 -0.084
H11 -0.121 1.069 -1.031 -0.237 2.932 -3.129
H12 1.762 0.564 -1.818 0.623 -0.829 0.210
H13 2.506 -1.214 -1.578 -1.769 2.057 0.640
H14 2.949 0.063 -0.559 -0.299 0.565 0.373
H15 0.295 -1.543 1.473 2.654 0.149 -1.668
H16 1.925 -1.817 0.856 8.574 -4.918 0.323

CP(C)/C=N/OC(=O)COC(F)(F)F

Energy above the relaxed shape: 0.698 eV

atom x y z Fx Fy Fz
C1 -2.725 1.509 2.441 0.007 0.000 0.013
P2 -2.772 0.095 1.268 -0.006 -0.013 0.017
C3 -2.484 0.948 -0.323 -0.003 0.043 -0.005
C4 -1.107 -0.550 1.594 0.039 -0.004 -0.003
N5 -0.262 -0.685 0.649 -0.027 0.007 0.031
O6 0.924 -1.294 1.156 -0.027 0.004 0.018
C7 1.869 -1.484 0.190 0.049 -0.017 -0.009
O8 2.913 -1.972 0.491 -0.047 0.014 0.014
C9 1.477 -1.068 -1.218 0.158 -0.086 -0.128
O10 2.531 -1.380 -2.116 -0.262 -1.044 0.577
C11 3.336 -0.353 -2.423 3.556 -5.206 4.025
F12 3.824 0.264 -1.345 0.637 -0.128 1.051
F13 2.774 0.474 -3.051 -4.954 7.192 -5.549
F14 4.337 -0.811 -3.145 0.917 -0.762 -0.066
H15 -3.650 2.073 2.339 -0.005 0.000 -0.005
H16 -1.879 2.171 2.260 0.002 0.001 -0.009
H17 -2.676 1.133 3.462 -0.002 0.002 0.000
H18 -3.369 1.539 -0.557 0.010 -0.011 0.004
H19 -1.610 1.598 -0.285 -0.011 -0.010 0.001
H20 -2.347 0.211 -1.111 0.008 -0.013 -0.015
H21 -0.856 -0.887 2.601 -0.009 0.003 -0.015
H22 0.606 -1.631 -1.539 0.001 0.007 0.020
H23 1.218 -0.012 -1.250 -0.027 0.021 0.032